Vibrations (computed, gas phase, harmonic):

COC[C@@](O)(C#N)C[C@@H]1CO1, C7H11NO3:

Frequencies (harmonic, cm-1): 60, 66, 82, 115, 116, 164, 198, 217, 238, 313, 353, 375, 411, 439, 470, 492, 605, 670, 746, 794, 879, 914, 948, 975, 1006, 1076, 1100, 1117, 1158, 1166, 1171, 1175, 1196, 1202, 1236, 1263, 1293, 1317, 1343, 1386, 1437, 1464, 1477, 1483, 1502, 1505, 1520, 1537, 2283, 3009, 3014, 3060, 3070, 3075, 3115, 3116, 3142, 3154, 3212, 3774
Zero-point energy: 471.3 kJ/mol
Entropy at 298.15 K (vibrations below 60 cm^-1 counted as 60): 452.8 J/(mol K)
Rotational constants (GHz): 1.453, 0.764, 0.645

COC[C@@](O)(C#N)CCO, C6H11NO3:

Frequencies (harmonic, cm-1): 55, 68, 98, 119, 162, 193, 221, 250, 266, 298, 301, 396, 408, 434, 499, 580, 614, 665, 708, 870, 920, 972, 1014, 1040, 1084, 1118, 1142, 1176, 1185, 1204, 1232, 1250, 1263, 1297, 1323, 1377, 1410, 1448, 1470, 1476, 1483, 1502, 1512, 1527, 1532, 2282, 3000, 3006, 3036, 3051, 3057, 3064, 3084, 3120, 3150, 3710, 3861
Zero-point energy: 458.1 kJ/mol
Entropy at 298.15 K (vibrations below 60 cm^-1 counted as 60): 439.3 J/(mol K)
Rotational constants (GHz): 2.119, 0.822, 0.759

COC[C@@](O)(C#N)CNC(C)=O, C7H12N2O3:

Frequencies (harmonic, cm-1): 23, 48, 62, 76, 100, 112, 164, 185, 205, 239, 255, 289, 323, 397, 420, 431, 448, 485, 590, 622, 640, 689, 716, 732, 845, 943, 998, 1014, 1030, 1065, 1117, 1144, 1166, 1176, 1194, 1205, 1243, 1278, 1301, 1336, 1385, 1408, 1411, 1477, 1480, 1483, 1492, 1497, 1502, 1512, 1526, 1571, 1721, 2283, 3002, 3007, 3056, 3063, 3067, 3068, 3144, 3146, 3150, 3158, 3533, 3664
Zero-point energy: 515.1 kJ/mol
Entropy at 298.15 K (vibrations below 60 cm^-1 counted as 60): 489.5 J/(mol K)
Rotational constants (GHz): 1.808, 0.513, 0.498

COC[C@@](O)(C#N)Cc1ccc(C(F)(F)F)cc1, C12H12F3NO2:

Frequencies (harmonic, cm-1): 7, 25, 38, 64, 71, 101, 113, 140, 151, 196, 201, 233, 247, 263, 331, 352, 380, 400, 409, 414, 423, 452, 466, 511, 585, 589, 601, 643, 650, 664, 741, 758, 780, 841, 858, 870, 903, 969, 978, 995, 1007, 1039, 1089, 1094, 1104, 1137, 1158, 1178, 1180, 1193, 1208, 1210, 1234, 1237, 1256, 1305, 1339, 1352, 1357, 1359, 1378, 1431, 1450, 1482, 1494, 1502, 1506, 1521, 1562, 1629, 1670, 2285, 2994, 3010, 3054, 3065, 3074, 3119, 3155, 3177, 3194, 3212, 3213, 3776
Zero-point energy: 594.6 kJ/mol
Entropy at 298.15 K (vibrations below 60 cm^-1 counted as 60): 561.9 J/(mol K)
Rotational constants (GHz): 0.821, 0.187, 0.178